Vibrations, calculated (gas phase, harmonic)

**CO/C(CCC(=O)O)=N/CCN, C7H14N2O3**

Vibrational wavenumbers, cm⁻¹: 62, 94, 122, 129, 142, 176, 184, 202, 226, 280, 302, 338, 351, 397, 449, 464, 520, 600, 622, 690, 751, 778, 836, 873, 887, 941, 967, 984, 1009, 1018, 1055, 1084, 1098, 1126, 1171, 1185, 1205, 1208, 1229, 1282, 1314, 1323, 1343, 1352, 1381, 1400, 1429, 1476, 1482, 1490, 1490, 1497, 1503, 1508, 1509, 1657, 1739, 1776, 3011, 3021, 3054, 3064, 3082, 3090, 3102, 3133, 3135, 3144, 3157, 3165, 3476, 3572
Zero-point energy: 586 kJ/mol
Entropy at 298.15 K (vibrations below 60 cm^-1 counted as 60): 457.7 J/(mol K)
Rotational constants (GHz): 1.097, 0.857, 0.624

**CO/C(CCC(=O)O)=N\CCN, C7H14N2O3**

Vibrational wavenumbers, cm⁻¹: 20, 46, 57, 83, 98, 146, 180, 197, 224, 224, 258, 272, 336, 346, 448, 484, 508, 595, 603, 609, 755, 799, 845, 873, 885, 912, 940, 951, 1007, 1060, 1069, 1103, 1124, 1146, 1178, 1178, 1195, 1210, 1246, 1264, 1280, 1317, 1352, 1379, 1388, 1416, 1434, 1472, 1482, 1489, 1492, 1507, 1512, 1516, 1530, 1671, 1734, 1829, 2988, 3041, 3045, 3051, 3069, 3085, 3086, 3111, 3129, 3139, 3168, 3194, 3504, 3587
Zero-point energy: 583 kJ/mol
Entropy at 298.15 K (vibrations below 60 cm^-1 counted as 60): 484.2 J/(mol K)
Rotational constants (GHz): 0.955, 0.746, 0.477